Acidities (calculated, gas phase, 298.15 K, machine-learned potential, ±2 kJ/mol)

Oc1ccc2cc(C(F)(F)F)oc2c1:

| ion formed | atom | deprotonation enthalpy (kJ/mol) |
| --- | --- | --- |
| [O-]c1ccc2cc(C(F)(F)F)oc2c1 | O | 1410.0 |

Oc1ccc2cc(C3CC3)oc2c1:

| ion formed | atom | deprotonation enthalpy (kJ/mol) |
| --- | --- | --- |
| [O-]c1ccc2cc(C3CC3)oc2c1 | O | 1451.2 |